Tautomers, computed (gas phase, 298.15 K, from a machine-learned potential, ±0.4 kcal/mol)

{"tautomer_a": "CC(=O)OCC#CCF", "tautomer_b": "C=C(O)OCC#CCF", "delta_h_a_to_b_kcal_per_mol": 26.2, "delta_g_a_to_b_kcal_per_mol": 26.7, "b_at_equilibrium": "<1"}
{"tautomer_a": "CC#CCSC(C)=O", "tautomer_b": "C=C(O)SCC#CC", "delta_h_a_to_b_kcal_per_mol": 19.3, "delta_g_a_to_b_kcal_per_mol": 20.2, "b_at_equilibrium": "<1"}